# Isomers of C13H17FN4O2, calculated (gas phase, 298.15 K, from a machine-learned potential, ±1.3 kJ/mol)

| isomer | enthalpy above the lowest of these (kJ/mol) |
| --- | --- |
| CC(C)c1nnncc1C(=O)N[C@H]1C[C@H](F)[C@@H](C=O)C1 | 0.0 |
| CC(C)c1nnncc1C(=O)N[C@@H]1C[C@H](C=O)[C@H](F)C1 | 1.4 |
| CC(C)c1nnncc1C(=O)N[C@H]1C[C@@H](F)[C@H](C=O)C1 | 2.6 |
| CC(C)c1nnncc1C(=O)N[C@H]1C[C@H](C=O)[C@H](F)C1 | 9.3 |